# Calculated proton affinities (isolated molecules, 298.15 K, from a machine-learned potential, ±0.6 kcal/mol)

## O=C(c1c[nH]cn1)N(COc1ccccc1)c1nnc[nH]1

ion formed                                  atom  proton affinity (kcal/mol)
O=C(c1c[nH]cn1)N(COc1ccccc1)c1[nH]cn[nH+]1  N     236.6
O=C(c1c[nH]c[nH+]1)N(COc1ccccc1)c1nnc[nH]1  N     232.9
O=C(c1c[nH]cn1)N(COc1ccccc1)c1n[nH+]c[nH]1  N     232.8
[OH+]=C(c1c[nH]cn1)N(COc1ccccc1)c1nnc[nH]1  O     225.4

## C#CNC(=O)c1nc(Br)no1

ion formed                atom  proton affinity (kcal/mol)
C#CNC(=O)c1[nH+]c(Br)no1  N     193.2
C#CNC(=[OH+])c1nc(Br)no1  O     191.5
C#CNC(=O)c1nc(Br)[nH+]o1  N     186.2

## COc1ccc(-c2ccc(P(C)C)cc2)cc1

ion formed                        atom  proton affinity (kcal/mol)
COc1ccc(-c2ccc([PH+](C)C)cc2)cc1  P     234.4
C[OH+]c1ccc(-c2ccc(P(C)C)cc2)cc1  O     189.4